Isomers (calculated, isolated molecules, 298.15 K)

C11H20N6O4SSi (±0.014 eV)

isomer	enthalpy above the lowest of these (eV)
C[Si](C)(C)[C@]1(Cn2nnc(O)n2)CC[C@](C(N)=O)([N+](=O)[O-])CS1	0.000
C[Si](C)(C)[C@]1(Cn2nnc(O)n2)CC[C@@](C(N)=O)([N+](=O)[O-])CS1	0.118

C5H6F3NO (±0.02 eV)

isomer	enthalpy above the lowest of these (eV)
N#CC[C@H](O)CC(F)(F)F	0.000
O=CC/C=N/CC(F)(F)F	0.738
O=C(CC(F)F)/N=C/CF	0.889
C=CC/N=C/OC(F)(F)F	1.096

C8H15NO3 (±0.01 eV)

isomer	enthalpy above the lowest of these (eV)
CN(C)/C=C/C(=O)OCCCO	0.000
CN(C)/C=C\C(=O)OCCCO	0.343

C15H21N3O3S (±0.014 eV)

isomer	enthalpy above the lowest of these (eV)
C[C@H](NC(=O)[C@@H]1CCCCOC1)c1ncc2c(n1)SCOC2	0.000
C[C@H](NC(=O)[C@H]1CCCCOC1)c1ncc2c(n1)SCOC2	0.001

C11H14F3NO3 (±0.03 eV)

isomer	enthalpy above the lowest of these (eV)
COC(Cc1ccc(N)cc1)(OC)OC(F)(F)F	0.000
CCOC#C[C@H]1CCC[C@]1(/C=N/O)OC(F)(F)F	3.647

C9H14O (±0.009 eV)

isomer	enthalpy above the lowest of these (eV)
C1CC1[C@H]1CC[C@@H]1[C@@H]1CO1	0.000
C1CC1[C@H]1CC[C@@H]1[C@H]1CO1	0.016
C1CC1[C@H]1CC[C@H]1[C@H]1CO1	0.057
C1CC1[C@H]1CC[C@H]1[C@@H]1CO1	0.086